Interaction energies (computed, isolated molecules, molecules kept rigid in the shapes that they have in contact, zero with the same shapes far apart, ±0.1 kcal/mol):

CN(C)/C=C/P and N, C···N

distance (Å): energy (kcal/mol)
2.99: -2.3
3.19: -3.7
3.39: -4.0
3.59: -3.8
3.79: -3.4
4.09: -2.7
4.39: -2.1
4.89: -1.4
5.39: -0.9
6.39: -0.5
7.39: -0.3
9.39: -0.1

O=C1CCCO1 and CN, C···N

2.59: -3.3
2.79: -5.7
2.99: -6.2
3.19: -5.9
3.39: -5.3
3.69: -4.2
3.99: -3.2
4.49: -2.1
4.99: -1.4
5.99: -0.7
6.99: -0.4
8.99: -0.2

CC(C)C and CC(C)C, C···C

3.52: -0.9
3.72: -1.6
3.92: -1.8
4.12: -1.7
4.32: -1.5
4.62: -1.1
4.92: -0.8
5.42: -0.5
5.92: -0.3
6.92: -0.1
7.92: -0.1
9.92: 0.0

N#CCCN and CNC(C)=O, C···O

2.77: -5.5
2.97: -7.8
3.17: -8.4
3.37: -8.1
3.57: -7.3
3.87: -6.0
4.17: -4.9
4.67: -3.4
5.17: -2.4
6.17: -1.3
7.17: -0.8
9.17: -0.3

OC(O)C[SiH3] and C=C, H···C

2.04: -1.8
2.24: -3.4
2.44: -3.8
2.64: -3.6
2.84: -3.1
3.14: -2.4
3.44: -1.7
3.94: -1.0
4.44: -0.6
5.44: -0.2
6.44: -0.1
8.44: 0.0

C[C@@H](O)CF and O, H···O

1.54: -3.3
1.74: -7.1
1.94: -7.9
2.14: -7.4
2.34: -6.5
2.64: -5.0
2.94: -3.7
3.44: -2.2
3.94: -1.3
4.94: -0.5
5.94: -0.2
7.94: -0.1